# Bond lengths and angles, calculated (isolated molecules, atoms numbered as in the SMILES, hydrogens last)

## C=C/C=C(/C)C(=O)C#N

bond: length (Å)
C1=C2: 1.341
C2-C3: 1.448
C3=C4: 1.354
C4-C5: 1.504
C4-C6: 1.476
C6=O7: 1.212
C6-C8: 1.485
C8#N9: 1.157

angle: value (degrees)
C1-C2-C3: 120.3
C2-C3-C4: 129.2
C3-C4-C5: 121.1
C3-C4-C6: 121.9
C5-C4-C6: 117.1
C4-C6-O7: 127.5
C4-C6-C8: 114.8
O7-C6-C8: 117.7
C6-C8-N9: 179.2

## COC(=O)Oc1nc(C(F)F)nc2nccnc12

bond: length (Å)
C1-O2: 1.435
O2-C3: 1.319
C3=O4: 1.196
C3-O5: 1.360
O5-C6: 1.363
C6:N7: 1.293
N7:C8: 1.361
C8-C9: 1.509
C9-F10: 1.353
C9-F11: 1.351
C8:N12: 1.305
N12:C13: 1.360
C13:N14: 1.357
N14:C15: 1.311
C15:C16: 1.420
C16:N17: 1.310
N17:C18: 1.354
C18:C6: 1.424
C18:C13: 1.403

angle: value (degrees)
C1-O2-C3: 113.6
O2-C3-O4: 127.8
O2-C3-O5: 107.2
O4-C3-O5: 125.0
C3-O5-C6: 115.4
O5-C6-N7: 117.3
O5-C6-C18: 119.8
N7-C6-C18: 122.8
C6-N7-C8: 115.8
N7-C8-C9: 115.4
N7-C8-N12: 128.4
C9-C8-N12: 116.1
C8-C9-F10: 109.6
C8-C9-F11: 109.9

## COC(=O)/C(COC(=O)c1ncccc1[N+](=O)[O-])=N\O

bond: length (Å)
C1-O2: 1.437
O2-C3: 1.336
C3=O4: 1.199
C3-C5: 1.504
C5-C6: 1.491
C6-O7: 1.441
O7-C8: 1.339
C8=O9: 1.196
C8-C10: 1.505
C10:N11: 1.331
N11:C12: 1.334
C12:C13: 1.390
C13:C14: 1.385
C14:C15: 1.384
C15-N16: 1.463
N16=O17: 1.222
N16-O18: 1.222
C5=N19: 1.276
N19-O20: 1.385
C15:C10: 1.392

angle: value (degrees)
C1-O2-C3: 114.6
O2-C3-O4: 125.4
O2-C3-C5: 109.4
O4-C3-C5: 125.2
C3-C5-C6: 117.9
C3-C5-N19: 125.2
C6-C5-N19: 117.0
C5-C6-O7: 106.2
C6-O7-C8: 114.6
O7-C8-O9: 125.6
O7-C8-C10: 109.9
O9-C8-C10: 124.4
C8-C10-N11: 114.9
C8-C10-C15: 123.5

## C=C[C@@H](OC/C=C\OC)c1ccc(Cl)cc1

bond: length (Å)
C1=C2: 1.331
C2-C3: 1.501
C3-O4: 1.414
O4-C5: 1.427
C5-C6: 1.496
C6=C7: 1.334
C7-O8: 1.359
O8-C9: 1.418
C3-C10: 1.517
C10:C11: 1.390
C11:C12: 1.392
C12:C13: 1.386
C13-Cl14: 1.733
C13:C15: 1.391
C15:C16: 1.387
C16:C10: 1.395

angle: value (degrees)
C1-C2-C3: 124.7
C2-C3-O4: 108.8
C2-C3-C10: 110.5
O4-C3-C10: 111.3
C3-O4-C5: 112.7
O4-C5-C6: 111.9
C5-C6-C7: 124.5
C6-C7-O8: 122.4
C7-O8-C9: 114.0
C3-C10-C11: 121.2
C3-C10-C16: 119.6
C11-C10-C16: 119.1
C10-C11-C12: 120.9
C11-C12-C13: 118.9